Geometry and vibrations (computed, gas phase, Å, at the energy minimum)

C[C@]12CCC[C@@]1(Cn1ccnc1)N[C@H](C(=O)O)Nc1ncoc12, C15H19N5O3:

Harmonic vibrations (cm^-1): 36, 38, 49, 65, 75, 83, 112, 130, 151, 178, 207, 234, 254, 266, 278, 290, 302, 310, 331, 364, 392, 405, 453, 466, 516, 555, 585, 598, 604, 639, 653, 657, 671, 673, 678, 686, 735, 752, 763, 775, 798, 810, 818, 834, 848, 854, 877, 907, 915, 936, 954, 955, 966, 1007, 1036, 1047, 1048, 1064, 1092, 1103, 1107, 1121, 1139, 1153, 1169, 1179, 1186, 1197, 1206, 1237, 1242, 1264, 1268, 1274, 1299, 1308, 1318, 1325, 1329, 1336, 1348, 1360, 1381, 1389, 1400, 1411, 1418, 1434, 1487, 1497, 1498, 1504, 1506, 1512, 1527, 1540, 1543, 1545, 1565, 1688, 1838, 3030, 3034, 3056, 3058, 3068, 3074, 3106, 3106, 3116, 3122, 3123, 3132, 3241, 3258, 3280, 3288, 3542, 3561, 3769
Zero-point energy: 217.1 kcal/mol
Entropy at 298.15 K (vibrations below 60 cm^-1 counted as 60): 596.7 J/(mol K)
Rotational constants (GHz): 0.382, 0.236, 0.165

42
C15H19N5O3
C -1.46 -1.80 -1.46
C -1.41 -0.74 -0.36
C -2.53 0.32 -0.50
C -1.96 1.63 0.09
C -0.52 1.32 0.52
C -0.11 0.13 -0.37
C 0.15 0.62 -1.81
N 1.05 1.75 -1.87
C 2.40 1.78 -1.57
C 2.77 3.09 -1.72
N 1.70 3.86 -2.11
C 0.70 3.03 -2.18
N 1.12 -0.52 0.03
C 1.42 -0.82 1.39
C 2.91 -1.13 1.49
O 3.68 -1.21 0.57
O 3.26 -1.32 2.78
N 0.73 -2.00 1.91
C -0.66 -1.97 1.87
N -1.37 -2.64 2.86
C -2.60 -2.50 2.51
O -2.79 -1.79 1.39
C -1.52 -1.43 0.97
H -2.37 -2.40 -1.35
H -0.61 -2.48 -1.39
H -1.47 -1.35 -2.45
H -3.44 -0.00 0.00
H -2.77 0.44 -1.55
H -1.97 2.43 -0.65
H -2.55 1.98 0.94
H -0.51 1.01 1.56
H 0.17 2.16 0.41
H 0.57 -0.20 -2.39
H -0.77 0.93 -2.29
H 2.93 0.90 -1.27
H 3.75 3.51 -1.58
H -0.31 3.28 -2.47
H 1.38 -1.28 -0.58
H 1.23 0.07 2.00
H 4.20 -1.55 2.78
H 1.05 -2.26 2.84
H -3.47 -2.86 3.02

C[C@]12CCC[C@@]1(Cn1ccnc1)N[C@@H](C(=O)O)Nc1ncoc12, C15H19N5O3:

Harmonic vibrations (cm^-1): 31, 37, 59, 64, 87, 97, 110, 134, 161, 176, 197, 254, 268, 275, 283, 294, 301, 338, 344, 378, 384, 399, 460, 474, 516, 535, 565, 600, 628, 641, 650, 659, 673, 679, 696, 713, 734, 739, 770, 778, 790, 825, 830, 847, 858, 865, 876, 914, 915, 927, 948, 958, 977, 997, 1030, 1047, 1054, 1064, 1089, 1098, 1107, 1138, 1141, 1147, 1171, 1179, 1182, 1205, 1222, 1236, 1249, 1263, 1266, 1275, 1298, 1314, 1316, 1322, 1329, 1342, 1352, 1359, 1379, 1392, 1396, 1409, 1418, 1428, 1487, 1490, 1496, 1498, 1506, 1518, 1523, 1541, 1544, 1552, 1565, 1688, 1834, 2949, 3048, 3053, 3058, 3063, 3072, 3097, 3108, 3114, 3124, 3129, 3134, 3239, 3259, 3280, 3288, 3531, 3567, 3768
Zero-point energy: 217.4 kcal/mol
Entropy at 298.15 K (vibrations below 60 cm^-1 counted as 60): 590.6 J/(mol K)
Rotational constants (GHz): 0.386, 0.244, 0.193

42
C15H19N5O3
C 1.90 0.25 -2.16
C 1.59 -0.02 -0.69
C 2.40 -1.24 -0.21
C 1.65 -2.46 -0.75
C 0.21 -1.98 -1.02
C 0.12 -0.53 -0.50
C -0.88 0.34 -1.30
N -2.26 0.06 -0.97
C -2.95 -1.12 -1.16
C -4.21 -0.90 -0.67
N -4.32 0.38 -0.19
C -3.14 0.92 -0.39
N -0.19 -0.63 0.92
C -0.49 0.56 1.68
C -1.50 0.19 2.75
O -2.10 -0.84 2.81
O -1.66 1.20 3.63
N 0.70 1.12 2.30
C 1.60 1.63 1.38
N 2.37 2.74 1.70
C 3.11 2.91 0.65
O 2.90 2.03 -0.34
C 1.91 1.19 0.13
H 1.64 -0.61 -2.78
H 2.96 0.45 -2.28
H 1.36 1.12 -2.54
H 3.43 -1.18 -0.55
H 2.40 -1.25 0.88
H 2.10 -2.82 -1.68
H 1.67 -3.28 -0.04
H -0.54 -2.60 -0.52
H -0.02 -2.00 -2.09
H -0.73 0.18 -2.36
H -0.71 1.39 -1.09
H -2.50 -1.98 -1.62
H -5.03 -1.59 -0.64
H -2.87 1.93 -0.15
H -0.93 -1.30 1.08
H -0.97 1.33 1.06
H -2.33 0.92 4.26
H 0.47 1.82 2.99
H 3.85 3.68 0.48

C[S@](=O)c1ccc([C@H]2CO2)cc1, C9H10O2S:

Harmonic vibrations (cm^-1): 42, 58, 85, 128, 166, 202, 233, 271, 309, 350, 395, 409, 443, 508, 556, 634, 642, 691, 736, 786, 844, 860, 871, 907, 951, 971, 979, 997, 1010, 1034, 1094, 1102, 1116, 1128, 1157, 1174, 1191, 1228, 1281, 1321, 1328, 1331, 1408, 1449, 1452, 1469, 1526, 1535, 1621, 1650, 3043, 3109, 3141, 3153, 3158, 3171, 3176, 3199, 3200, 3208
Zero-point energy: 107.5 kcal/mol
Entropy at 298.15 K (vibrations below 60 cm^-1 counted as 60): 444.6 J/(mol K)
Rotational constants (GHz): 2.682, 0.377, 0.354

22
C9H10O2S
C -2.23 2.06 2.20
S -0.48 2.45 2.01
O -0.43 3.73 1.25
C -0.12 1.14 0.84
C 0.03 -0.17 1.29
C 0.33 -1.17 0.37
C 0.48 -0.86 -0.98
C 0.84 -1.91 -1.96
C 1.97 -2.82 -1.72
O 0.62 -3.27 -1.56
C 0.33 0.46 -1.41
C 0.03 1.47 -0.49
H -2.70 2.12 1.22
H -2.33 1.06 2.62
H -2.65 2.80 2.87
H -0.07 -0.41 2.34
H 0.43 -2.20 0.69
H 0.57 -1.71 -2.99
H 2.52 -2.72 -0.80
H 2.50 -3.26 -2.56
H 0.44 0.70 -2.45
H -0.08 2.50 -0.80

CO/C=C/[C@H](C=O)c1ccc(F)cc1, C11H11FO2:

Harmonic vibrations (cm^-1): 28, 41, 59, 62, 98, 142, 207, 233, 250, 283, 301, 339, 344, 418, 422, 426, 529, 547, 609, 640, 725, 735, 766, 828, 833, 849, 852, 926, 957, 962, 979, 981, 1029, 1035, 1113, 1151, 1179, 1185, 1189, 1216, 1238, 1256, 1267, 1287, 1321, 1336, 1343, 1389, 1414, 1450, 1478, 1503, 1517, 1550, 1643, 1656, 1711, 1777, 2928, 3024, 3037, 3092, 3163, 3178, 3183, 3187, 3211, 3216, 3217
Zero-point energy: 123.0 kcal/mol
Entropy at 298.15 K (vibrations below 60 cm^-1 counted as 60): 487.3 J/(mol K)
Rotational constants (GHz): 1.103, 0.342, 0.304

25
C11H11FO2
C 3.48 1.73 -0.63
O 3.48 0.92 0.53
C 2.46 0.04 0.63
C 1.46 -0.15 -0.23
C 0.39 -1.16 0.04
C 0.25 -2.17 -1.09
O 0.76 -2.06 -2.18
C -0.98 -0.53 0.25
C -1.64 0.08 -0.81
C -2.88 0.68 -0.63
C -3.44 0.66 0.63
F -4.64 1.24 0.81
C -2.82 0.06 1.71
C -1.58 -0.54 1.51
H 4.36 2.36 -0.56
H 3.54 1.11 -1.53
H 2.58 2.34 -0.68
H 2.54 -0.54 1.54
H 1.38 0.41 -1.15
H 0.64 -1.73 0.94
H -0.41 -3.03 -0.86
H -1.18 0.08 -1.80
H -3.40 1.16 -1.44
H -3.30 0.06 2.68
H -1.08 -1.01 2.34

CO/C=C\[C@H](C=O)c1ccc(F)cc1, C11H11FO2:

Harmonic vibrations (cm^-1): 11, 28, 46, 63, 86, 116, 166, 187, 210, 221, 314, 356, 390, 421, 422, 445, 534, 580, 628, 659, 719, 730, 758, 775, 830, 843, 850, 921, 927, 957, 971, 978, 1036, 1052, 1112, 1128, 1158, 1179, 1184, 1200, 1221, 1248, 1265, 1280, 1315, 1321, 1343, 1407, 1430, 1450, 1488, 1506, 1514, 1549, 1644, 1656, 1716, 1777, 2935, 3025, 3037, 3095, 3157, 3167, 3179, 3188, 3215, 3216, 3223
Zero-point energy: 122.6 kcal/mol
Entropy at 298.15 K (vibrations below 60 cm^-1 counted as 60): 494.0 J/(mol K)
Rotational constants (GHz): 0.863, 0.455, 0.331

25
C11H11FO2
C 3.50 1.08 -0.49
O 2.08 1.09 -0.38
C 1.63 1.42 0.86
C 0.33 1.50 1.12
C -0.71 1.23 0.08
C -2.04 1.87 0.41
O -2.32 2.39 1.46
C -0.96 -0.26 -0.14
C -0.56 -0.88 -1.32
C -0.77 -2.24 -1.51
C -1.37 -2.97 -0.50
F -1.57 -4.28 -0.67
C -1.78 -2.38 0.69
C -1.56 -1.02 0.86
H 3.72 0.84 -1.52
H 3.91 2.06 -0.25
H 3.93 0.33 0.16
H 2.39 1.61 1.61
H 0.00 1.76 2.12
H -0.39 1.64 -0.88
H -2.80 1.79 -0.40
H -0.08 -0.30 -2.09
H -0.46 -2.74 -2.42
H -2.25 -2.98 1.45
H -1.87 -0.55 1.78

CO/C(CC(C)C)=N/CCC#N, C9H16N2O:

Harmonic vibrations (cm^-1): 29, 39, 57, 68, 109, 143, 175, 199, 221, 235, 258, 266, 316, 357, 371, 405, 419, 422, 483, 582, 619, 692, 811, 842, 848, 886, 921, 936, 971, 980, 1018, 1047, 1085, 1115, 1150, 1158, 1184, 1202, 1228, 1234, 1252, 1270, 1306, 1341, 1358, 1377, 1379, 1388, 1409, 1424, 1470, 1475, 1483, 1491, 1495, 1501, 1508, 1512, 1516, 1530, 1726, 2297, 3023, 3029, 3037, 3047, 3056, 3068, 3069, 3089, 3096, 3104, 3111, 3116, 3120, 3122, 3134, 3167
Zero-point energy: 152.9 kcal/mol
Entropy at 298.15 K (vibrations below 60 cm^-1 counted as 60): 493.6 J/(mol K)
Rotational constants (GHz): 1.031, 0.639, 0.524

28
C9H16N2O
C 1.05 2.37 1.92
O -0.04 1.72 1.27
C 0.22 0.53 0.71
C -1.02 -0.01 0.06
C -1.38 0.74 -1.23
C -2.73 0.26 -1.75
C -0.30 0.56 -2.29
N 1.40 0.05 0.77
C 1.70 -1.23 0.18
C 1.89 -2.27 1.29
C 0.63 -2.51 2.00
N -0.38 -2.67 2.52
H 0.65 3.29 2.31
H 1.85 2.57 1.21
H 1.44 1.75 2.72
H -1.83 0.10 0.78
H -0.92 -1.07 -0.14
H -1.45 1.80 -0.99
H -3.01 0.78 -2.66
H -2.69 -0.81 -1.98
H -3.51 0.41 -1.01
H 0.68 0.90 -1.94
H -0.20 -0.49 -2.57
H -0.55 1.12 -3.19
H 0.96 -1.59 -0.53
H 2.65 -1.14 -0.35
H 2.24 -3.22 0.88
H 2.63 -1.91 2.01